Calculated geometry (gas phase, Å, at the energy minimum)

28
C8H14F3NO2
H 0.851 -1.744 2.402
H 0.473 0.743 2.569
C -3.181 1.377 -0.548
F -2.839 2.530 0.027
O -1.062 -1.270 -1.346
H 3.279 -0.726 0.677
H 2.892 0.986 0.895
C 0.263 0.725 1.499
C 1.023 -0.216 -0.717
H 1.908 -1.035 -2.359
F -4.450 1.482 -0.955
H 1.418 0.756 -1.014
H 0.444 1.724 1.101
H -0.795 0.497 1.375
H -2.628 0.109 -2.161
H 1.294 -2.130 -1.335
C 0.774 -1.710 1.315
H 2.755 -0.125 2.259
H -0.248 -1.969 1.039
C -2.300 1.052 -1.731
O -0.944 0.983 -1.323
N 1.801 -1.254 -1.378
H 1.447 -2.467 0.913
F -3.127 0.430 0.389
H -2.386 1.861 -2.451
C 2.613 -0.030 1.182
C -0.432 -0.265 -1.150
C 1.157 -0.315 0.825

Structure: CC(C)(C)[C@@H](N)C(=O)OCC(F)(F)F

36
C14H14N4O3S
C 1.011 1.127 -0.747
S -0.232 0.452 -1.849
H -1.100 -1.211 -0.689
C 0.995 -2.197 0.759
H 2.808 -1.015 -1.871
N 1.214 -4.441 1.786
H -3.208 -0.317 3.265
H -2.209 2.310 -0.804
H 3.934 1.623 -2.299
H -2.021 -1.371 1.381
O -0.836 1.568 -2.498
H 2.616 0.861 -3.177
O 0.337 -0.620 -2.601
C -3.351 1.607 2.318
C 2.969 1.136 -2.185
C 1.996 0.083 -0.184
C -3.060 2.336 1.172
H -3.355 3.373 1.102
C -2.981 0.268 2.385
C 1.951 2.065 -1.509
C -2.310 -0.329 1.326
C 1.428 -1.157 0.325
H -3.867 2.072 3.145
H 2.477 0.580 0.663
C -2.018 0.411 0.181
C 3.051 -0.125 -1.299
C 0.458 -3.405 1.256
O -0.879 -4.923 1.824
C -2.405 1.747 0.095
N -0.816 -3.691 1.276
N -1.351 -0.251 -0.881
N 0.419 -5.345 2.125
H 4.034 -0.264 -0.854
H 2.443 2.701 -0.771
H 0.443 1.634 0.034
H 1.416 2.707 -2.203

Structure: O=S(=O)(Nc1ccccc1)[C@@H]1CCC[C@@H]1C#Cc1nnon1

36
C14H14N4O3S
O -1.725 -2.852 0.460
H 0.718 0.932 3.322
H 1.114 0.837 -4.115
O 3.101 3.420 -2.211
H -2.210 0.073 -1.052
N 2.824 2.779 -1.054
H -0.859 0.993 -2.658
O -3.174 -0.904 0.991
C 1.417 -2.112 -2.485
C 1.726 -1.083 -3.365
S -1.929 -1.444 0.544
C 0.893 0.029 -3.431
H 0.039 -2.864 -1.014
C -0.529 -0.920 -1.731
C 0.289 -2.046 -1.672
H -1.437 -2.189 3.069
C -0.740 0.744 1.737
N 1.903 3.677 -2.882
H 2.602 -1.147 -3.994
H 0.297 -1.069 1.068
C -0.366 0.982 3.209
H -0.689 -0.342 4.925
C 0.069 1.474 0.774
H 0.264 -1.804 3.255
C 0.763 2.033 -0.040
H -0.702 1.956 3.558
C -0.629 -0.793 1.571
H 2.048 -2.987 -2.434
C -0.226 0.115 -2.615
N -1.692 -0.784 -0.935
C 1.525 2.664 -1.049
H -2.116 -0.038 3.933
N 0.964 3.228 -2.188
H -1.788 1.026 1.606
C -1.037 -0.196 3.905
C -0.708 -1.385 2.999

Structure: O=S(=O)(Nc1ccccc1)[C@@H]1CCC[C@H]1C#Cc1nnon1